# Enthalpies of isomers (calculated, gas phase, 298.15 K)

## C15H18N2O2S2 (±4 kJ/mol)

{"isomer": "CSc1csc([C@H](COC[C@H]2Cc3[nH]ccc32)C(N)=O)c1", "delta_h_relative_to_the_lowest_isomer_listed_kj_per_mol": 218.9}
{"isomer": "C[C@]1(OCc2ccc3csnc3c2)CCSC[C@H]1C(N)=O", "delta_h_relative_to_the_lowest_isomer_listed_kj_per_mol": 0.0}
{"isomer": "CN(c1ccsc1)[C@H]1N[C@@H](S(C)(=O)=O)Cc2ccccc21", "delta_h_relative_to_the_lowest_isomer_listed_kj_per_mol": 100.9}
{"isomer": "OCCCC/C(=N\\O)c1cccc(SCc2cncs2)c1", "delta_h_relative_to_the_lowest_isomer_listed_kj_per_mol": 193.9}

## C12H14O (±1 kJ/mol)

{"isomer": "C=CC/C=C\\[C@H]1C[C@H]1c1ccco1", "delta_h_relative_to_the_lowest_isomer_listed_kj_per_mol": 6.3}
{"isomer": "C=CC/C=C\\[C@H]1C[C@@H]1c1ccco1", "delta_h_relative_to_the_lowest_isomer_listed_kj_per_mol": 4.3}
{"isomer": "C=CC/C=C/[C@H]1C[C@H]1c1ccco1", "delta_h_relative_to_the_lowest_isomer_listed_kj_per_mol": 2.3}
{"isomer": "C=CC/C=C/[C@H]1C[C@@H]1c1ccco1", "delta_h_relative_to_the_lowest_isomer_listed_kj_per_mol": 0.0}

## C17H24N4OS2 (±1.4 kJ/mol)

{"isomer": "C(#C[C@H]1S[C@H]2CCOC[C@@H]2CC[C@@H]2CCCCN[C@H]21)c1nnsn1", "delta_h_relative_to_the_lowest_isomer_listed_kj_per_mol": 20.9}
{"isomer": "C(#C[C@H]1S[C@@H]2CCOC[C@H]2CC[C@H]2CCCCN[C@@H]21)c1nnsn1", "delta_h_relative_to_the_lowest_isomer_listed_kj_per_mol": 0.0}
{"isomer": "C(#C[C@H]1S[C@H]2CCOC[C@@H]2CC[C@@H]2CCCCN[C@@H]21)c1nnsn1", "delta_h_relative_to_the_lowest_isomer_listed_kj_per_mol": 19.9}
{"isomer": "C(#C[C@H]1S[C@@H]2CCOC[C@H]2CC[C@H]2CCCCN[C@H]21)c1nnsn1", "delta_h_relative_to_the_lowest_isomer_listed_kj_per_mol": 15.4}

## C17H17F (±1.2 kJ/mol)

{"isomer": "Cc1ccc([C@H]2CC[C@H]2c2ccc(F)cc2)cc1", "delta_h_relative_to_the_lowest_isomer_listed_kj_per_mol": 6.6}
{"isomer": "Cc1ccc([C@H]2CC[C@@H]2c2ccc(F)cc2)cc1", "delta_h_relative_to_the_lowest_isomer_listed_kj_per_mol": 0.0}